## Bonds broken and formed, calculated (isolated molecules, 298.15 K, bond dissociation enthalpies in kJ/mol, from a machine-learned potential, ±2 kJ/mol)

CC(C)c1nncs1 + C (methane) -> CC(C)C (isobutane) + c1nncs1: ΔH 33 kJ/mol
  broken: C-C in CC(C)c1nncs1 442, C-H in C (methane) 438
  formed: C-C in CC(C)C (isobutane) 369, C-H in c1nncs1 478

CC(C)c1nnon1 + [H][H] (hydrogen) -> C (methane) + CCc1nnon1: ΔH -47 kJ/mol
  broken: C-C in CC(C)c1nnon1 334, H-H in [H][H] (hydrogen) 435
  formed: C-H in C (methane) 438, C-H in CCc1nnon1 378